Conformers, calculated (gas phase, atoms numbered as in the SMILES, hydrogens last, ±0.1 kcal/mol)

CP(C)OB(OC(=O)O)c1nnc(C(=O)O)n1[Si](C)(C)CNO:

conformer	shape	relative energy (kcal/mol)
1	C1-P2-O4-B5 97°; P2-O4-B5-O6 177°; O4-B5-O6-C7 12°; B5-O6-C7-O8 38°; O6-C7-O9-H30 -177°; hydrogen bond O16-H···N12 2.08 Å	0.00
2	C1-P2-O4-B5 -161°; P2-O4-B5-O6 169°; O4-B5-O6-C7 -14°; B5-O6-C7-O8 -161°; O6-C7-O9-H30 -5°; hydrogen bond O9-H···O4 1.79 Å; hydrogen bond O16-H···N12 2.10 Å	2.75
3	C1-P2-O4-B5 -164°; P2-O4-B5-O6 172°; O4-B5-O6-C7 9°; B5-O6-C7-O8 34°; O6-C7-O9-H30 -177°	8.39

C=CC[C@H]1O[C@H]1CF:

conformer	shape	relative energy (kcal/mol)
1	C1-C2-C3-C4 -115°; C2-C3-C4-O5 -156°; O5-C6-C7-F8 159°	0.00
2	C1-C2-C3-C4 119°; C2-C3-C4-O5 75°; O5-C6-C7-F8 160°	0.36
3	C1-C2-C3-C4 121°; C2-C3-C4-O5 -156°; O5-C6-C7-F8 -86°	0.52
4	C1-C2-C3-C4 -114°; C2-C3-C4-O5 -157°; O5-C6-C7-F8 -86°	0.53
5	C1-C2-C3-C4 121°; C2-C3-C4-O5 -161°; O5-C6-C7-F8 172°	0.87

C=CC[C@H]1O[C@@H]1CF:

conformer	shape	relative energy (kcal/mol)
1	C1-C2-C3-C4 120°; C2-C3-C4-O5 75°; O5-C6-C7-F8 -164°	0.00
2	C1-C2-C3-C4 -117°; C2-C3-C4-O5 -158°; O5-C6-C7-F8 -162°	0.10
3	C1-C2-C3-C4 11°; C2-C3-C4-O5 -159°; O5-C6-C7-F8 -159°	0.14
4	C1-C2-C3-C4 -120°; C2-C3-C4-O5 -41°; O5-C6-C7-F8 -163°	0.22
5	C1-C2-C3-C4 7°; C2-C3-C4-O5 -160°; O5-C6-C7-F8 84°	0.40